Calculated proton affinities (isolated molecules, 298.15 K, machine-learned potential, ±0.6 kcal/mol):

**CC(=O)ON1CCC([N+](=O)[O-])CC1=O**

ion formed                           atom  proton affinity (kcal/mol)
CC(=O)ON1CCC([N+](=O)[O-])CC1=[OH+]  O     209.9

**NCc1cccc(N)c1SCC(N)=O**

ion formed                  atom  proton affinity (kcal/mol)
NC(=O)CSc1c(N)cccc1C[NH3+]  N     243.2
NCc1cccc([NH3+])c1SCC(N)=O  N     233.6

**OC(Cc1ccccc1)CC(F)(F)F**

ion formed                   atom  proton affinity (kcal/mol)
[OH2+]C(Cc1ccccc1)CC(F)(F)F  O     193.5

**C=Cc1c[nH]c(N(C)C)n1**

ion formed                atom  proton affinity (kcal/mol)
C=Cc1c[nH]c(N(C)C)[nH+]1  N     237.7
C=Cc1c[nH]c([NH+](C)C)n1  N     215.9

**CC(=O)CCC(=O)OC(C)C**

ion formed               atom  proton affinity (kcal/mol)
CC(=O)CCC(=[OH+])OC(C)C  O     217.1